Conformers of CCc1cc2ccc(C3CC3)cc2o1, computed (isolated molecules, atoms numbered as in the SMILES, hydrogens last, ±0.1 kcal/mol)

conformer: shape | relative energy (kcal/mol)
1: C1-C2-C3-C4 116°; C7-C8-C9-C10 -37° | 0.00
2: C1-C2-C3-C4 0°; C7-C8-C9-C10 63° | 0.60
3: C1-C2-C3-C4 -117°; C7-C8-C9-C10 63° | 0.71
4: C1-C2-C3-C4 112°; C7-C8-C9-C10 57° | 0.75